## Reaction thermochemistry, calculated (isolated molecules, 298.15 K, ±0.7 kcal/mol)

reaction,type,reaction enthalpy (kcal/mol),ΔG (kcal/mol),log10 K
CC(=O)NCn1cc(Cl)c(B(O)O)c1 + Cl (hydrogen chloride) -> CC(=O)NCn1ccc(B(O)O)c1 + ClCl (chlorine),reverse of the chlorination of the aromatic ring,29.9,29.0,-21.3
CC(=O)NCn1cc(B(O)O)cc1[N+](=O)[O-] + O (water) -> CC(=O)NCn1ccc(B(O)O)c1 + O[N+](=O)[O-] (nitric acid),reverse of the nitration of the aromatic ring with nitric acid,28.5,26.3,-19.3
CC (ethane) + O=CNCn1ccc(B(O)O)c1 -> CC(=O)NCn1ccc(B(O)O)c1 + C (methane),reverse of the exchange of groups with methane,-9.3,-9.0,6.6
CC(=O)NC(Cl)n1ccc(B(O)O)c1 + Cl (hydrogen chloride) -> CC(=O)NCn1ccc(B(O)O)c1 + ClCl (chlorine),reverse of the chlorination of a saturated carbon,26.1,25.8,-18.9
CC(=O)O (acetic acid) + NCn1ccc(B(O)O)c1 -> CC(=O)NCn1ccc(B(O)O)c1 + O (water),reverse of the hydrolysis of the C(=O)-N bond,-4.2,-2.5,1.9
CC(=O)NCn1cc(B(O)O)cc1Cl + Cl (hydrogen chloride) -> CC(=O)NCn1ccc(B(O)O)c1 + ClCl (chlorine),reverse of the chlorination of the aromatic ring,27.5,26.9,-19.7
CC(=O)NCn1ccc(B(O)O)c1[N+](=O)[O-] + O (water) -> CC(=O)NCn1ccc(B(O)O)c1 + O[N+](=O)[O-] (nitric acid),reverse of the nitration of the aromatic ring with nitric acid,29.6,26.9,-19.7
O=C(CCl)NCn1ccc(B(O)O)c1 + Cl (hydrogen chloride) -> CC(=O)NCn1ccc(B(O)O)c1 + ClCl (chlorine),reverse of the chlorination of a saturated carbon,23.8,22.3,-16.4
O=[N+]([O-])c1ccc2ccc(C(O)Cl)nc2c1 + Cl (hydrogen chloride) -> O=[N+]([O-])c1ccc2ccc(CO)nc2c1 + ClCl (chlorine),reverse of the chlorination of a saturated carbon,32.7,31.7,-23.2
O=[N+]([O-])c1cc(Cl)c2ccc(CO)nc2c1 + Cl (hydrogen chloride) -> O=[N+]([O-])c1ccc2ccc(CO)nc2c1 + ClCl (chlorine),reverse of the chlorination of the aromatic ring,27.8,27.3,-20.0
O=[N+]([O-])c1ccc2ccc(CO)nc2c1Cl + Cl (hydrogen chloride) -> O=[N+]([O-])c1ccc2ccc(CO)nc2c1 + ClCl (chlorine),reverse of the chlorination of the aromatic ring,20.8,20.3,-14.9
Nc1ccc2ccc(CO)nc2c1 + 2 O (water) -> O=[N+]([O-])c1ccc2ccc(CO)nc2c1 + 3 [H][H] (hydrogen),reverse of the reduction of the nitro group with hydrogen,111.7,108.5,-79.5
O=[N+]([O-])c1ccc2cc([N+](=O)[O-])c(CO)nc2c1 + O (water) -> O=[N+]([O-])c1ccc2ccc(CO)nc2c1 + O[N+](=O)[O-] (nitric acid),reverse of the nitration of the aromatic ring with nitric acid,24.2,22.3,-16.4
CO (methanol) + Cc1ccc2ccc([N+](=O)[O-])cc2n1 -> O=[N+]([O-])c1ccc2ccc(CO)nc2c1 + C (methane),reverse of the exchange of groups with methane,-6.3,-3.7,2.7
O=[N+]([O-])c1ccc2c([N+](=O)[O-])cc(CO)nc2c1 + O (water) -> O=[N+]([O-])c1ccc2ccc(CO)nc2c1 + O[N+](=O)[O-] (nitric acid),reverse of the nitration of the aromatic ring with nitric acid,23.0,21.8,-16.0
O=Cc1ccc2ccc([N+](=O)[O-])cc2n1 + [H][H] (hydrogen) -> O=[N+]([O-])c1ccc2ccc(CO)nc2c1,reverse of the loss of hydrogen from the alcohol,-18.6,-9.9,7.3
C#N (hydrogen cyanide) + COc1cscc1C -> COc1cscc1C#N + C (methane),reverse of the exchange of groups with methane,-7.3,-6.7,4.9
N#Cc1cscc1OCCl + Cl (hydrogen chloride) -> COc1cscc1C#N + ClCl (chlorine),reverse of the chlorination of a saturated carbon,29.2,28.6,-20.9
COc1c(C#N)csc1Cl + Cl (hydrogen chloride) -> COc1cscc1C#N + ClCl (chlorine),reverse of the chlorination of the aromatic ring,21.4,21.6,-15.9
COc1cscc1C(N)=O -> COc1cscc1C#N + O (water),reverse of the addition of water to the C≡N bond,20.7,9.2,-6.8
COc1csc([N+](=O)[O-])c1C#N + O (water) -> COc1cscc1C#N + O[N+](=O)[O-] (nitric acid),reverse of the nitration of the aromatic ring with nitric acid,21.0,19.8,-14.5
COc1csc(Cl)c1C#N + Cl (hydrogen chloride) -> COc1cscc1C#N + ClCl (chlorine),reverse of the chlorination of the aromatic ring,24.2,23.8,-17.4
COc1c(C#N)csc1[N+](=O)[O-] + O (water) -> COc1cscc1C#N + O[N+](=O)[O-] (nitric acid),reverse of the nitration of the aromatic ring with nitric acid,19.5,18.6,-13.6
C#CCOc1cc(N)cc([N+](=O)[O-])c1 + O (water) -> C#CCOc1cccc(N)c1 + O[N+](=O)[O-] (nitric acid),reverse of the nitration of the aromatic ring with nitric acid,31.3,29.9,-21.9
C#CCOc1ccc(Cl)c(N)c1 + Cl (hydrogen chloride) -> C#CCOc1cccc(N)c1 + ClCl (chlorine),reverse of the chlorination of the aromatic ring,30.2,29.5,-21.7
C#CCOc1cccc(N)c1Cl + Cl (hydrogen chloride) -> C#CCOc1cccc(N)c1 + ClCl (chlorine),reverse of the chlorination of the aromatic ring,28.2,27.7,-20.3
C#C (acetylene) + CCOc1cccc(N)c1 -> C#CCOc1cccc(N)c1 + C (methane),reverse of the exchange of groups with methane,-2.5,-2.2,1.6
C#CC(Cl)Oc1cccc(N)c1 + Cl (hydrogen chloride) -> C#CCOc1cccc(N)c1 + ClCl (chlorine),reverse of the chlorination of a saturated carbon,28.0,27.5,-20.1
C#CCOc1cc(N)ccc1[N+](=O)[O-] + O (water) -> C#CCOc1cccc(N)c1 + O[N+](=O)[O-] (nitric acid),reverse of the nitration of the aromatic ring with nitric acid,26.2,24.8,-18.2
C=CCOc1cccc(N)c1 -> C#CCOc1cccc(N)c1 + [H][H] (hydrogen),reverse of the hydrogenation of the C#C bond to C=C,42.8,34.2,-25.1
C#CC (propyne) + COc1cccc(N)c1 -> C#CCOc1cccc(N)c1 + C (methane),reverse of the exchange of groups with methane,-0.6,0.8,-0.6
CC1COOO1 + CCl (chloromethane) -> ClCC1COOO1 + C (methane),reverse of the exchange of groups with methane,-3.2,-1.9,1.4
ClCC1(Cl)COOO1 + Cl (hydrogen chloride) -> ClCC1COOO1 + ClCl (chlorine),reverse of the chlorination of a saturated carbon,27.7,27.1,-19.9
ClCC1OOOC1Cl + Cl (hydrogen chloride) -> ClCC1COOO1 + ClCl (chlorine),reverse of the chlorination of a saturated carbon,27.6,27.3,-20.0
OCC1COOO1 + Cl (hydrogen chloride) -> ClCC1COOO1 + O (water),reverse of the exchange of chlorine for hydroxyl,-4.4,-5.1,3.7
C=C1COOO1 + Cl (hydrogen chloride) -> ClCC1COOO1,reverse of the loss of hydrogen chloride,-13.3,-2.6,1.9
O=C(O)CC(=O)OOC(=O)CCl + Cl (hydrogen chloride) -> CC(=O)OOC(=O)CC(=O)O + ClCl (chlorine),reverse of the chlorination of a saturated carbon,21.5,20.8,-15.3
CC(=O)O (acetic acid) + O=C(O)CC(=O)O (malonic acid) -> CC(=O)OOC(=O)CC(=O)O + [H][H] (hydrogen),reverse of the reduction of the peroxide with hydrogen,80.7,84.7,-62.1
CNC(=O)CC(=O)OOC(C)=O + O (water) -> CC(=O)OOC(=O)CC(=O)O + CN (methylamine),reverse of the condensation of the acid with methylamine,11.8,10.9,-8.0
COC(=O)CC(=O)OOC(C)=O + O (water) -> CC(=O)OOC(=O)CC(=O)O + CO (methanol),reverse of the esterification with methanol,5.4,4.7,-3.4
CC(=O)OOC(=O)C(Cl)C(=O)O + Cl (hydrogen chloride) -> CC(=O)OOC(=O)CC(=O)O + ClCl (chlorine),reverse of the chlorination of a saturated carbon,19.9,19.8,-14.5
CC (ethane) + O=COOC(=O)CC(=O)O -> CC(=O)OOC(=O)CC(=O)O + C (methane),reverse of the exchange of groups with methane,-11.0,-10.2,7.5
CC(=O)OOC(C)=O + O=C=O (carbon dioxide) -> CC(=O)OOC(=O)CC(=O)O,reverse of the loss of carbon dioxide,11.7,22.9,-16.8